Enthalpies of isomers (computed, gas phase, 298.15 K)

C18H22N2O2 (±0.014 eV)

isomer: relative enthalpy (eV)
CN[C@@H]1CCCC[C@H](C(=O)Oc2cc3ccccc3cn2)C1: 0.000
CN[C@@H]1CCCC[C@@H](C(=O)Oc2cc3ccccc3cn2)C1: 0.005

C10H8N2 (±0.02 eV)

C=Cc1ccc2cccnc2n1: 0.000
c1cc2cc3c(cc2nn1)CC3: 1.461

C9H12NP (±0.02 eV)

C=Cc1cccnc1P(C)C: 0.000
C=CC[P@@H]c1ccc(N)cc1: 0.063
C=C(C)[P@@H]Cc1ccncc1: 0.231

C8H16N2O2 (±0.01 eV)

CC[C@@]1(C(N)=O)OCCC[C@H]1N: 0.000
CC[C@@]1(C(N)=O)OCCC[C@@H]1N: 0.045

C5H9N2O2P (±0.009 eV)

CP(C)/C=C/C=N/[N+](=O)[O-]: 0.000
CP(C)/C=C/C=N\[N+](=O)[O-]: 0.044
CP(C)/C=C\C=N\[N+](=O)[O-]: 0.077
CP(C)/C=C\C=N/[N+](=O)[O-]: 0.129

C10H16N2OSi (±0.01 eV)

CO/C(Cc1ccc(N)cc1)=N/C[SiH3]: 0.000
CO/C(Cc1ccc(N)cc1)=N\C[SiH3]: 0.174